Geometry, calculated (gas phase, Å, at the energy minimum):

**C[Si](C)(C)[C@@H]1C(=O)NC(=O)[C@@H]1Cl, C7H12ClNO2Si**

Rotational constants (GHz): 1.030, 0.600, 0.455

24
C7H12ClNO2Si
N -1.65 2.36 0.55
H 1.54 -1.76 2.09
C -2.60 1.65 -0.15
C 2.52 -0.03 -0.44
C -0.41 0.67 -0.50
H 2.72 0.88 0.13
Cl -2.52 -0.96 0.34
H -0.03 1.03 -1.46
O 0.61 2.36 0.94
H 1.26 -2.96 -0.89
H 3.29 -0.76 -0.21
H -1.86 3.20 1.06
Si 0.84 -0.70 -0.01
C -1.90 0.39 -0.67
H 0.52 -1.95 -2.12
H -0.21 -1.53 2.09
H -2.21 0.17 -1.68
C 0.74 -1.07 1.81
H -0.48 -2.65 -0.84
C 0.49 -2.20 -1.06
O -3.76 1.95 -0.29
H 2.60 0.21 -1.50
C -0.36 1.87 0.42
H 0.87 -0.16 2.39

**O=C(Oc1ccc([N+](=O)[O-])nc1)[C@@H]1CCCCc2ccnnc21, C15H14N4O4**

Rotational constants (GHz): 0.672, 0.119, 0.109

37
C15H14N4O4
C -0.31 1.08 2.61
H 0.57 2.75 -0.83
C 0.36 0.54 3.69
H -1.86 4.03 1.89
H 0.09 0.80 4.70
C -1.10 -2.44 -2.79
H -1.13 3.13 -0.62
C -0.26 2.68 -0.13
C -1.41 2.09 2.71
H -1.62 1.02 0.23
N 1.31 -4.90 -4.20
O 2.46 -5.23 -3.99
O -0.75 -0.87 -1.03
H 1.72 -1.82 -1.02
C 0.13 0.65 1.34
H -0.57 4.04 3.08
N 1.13 -0.20 1.16
O 0.57 -5.39 -5.05
C 1.40 -0.35 3.43
N 1.78 -0.71 2.21
C -0.98 3.49 2.23
H -1.76 2.14 3.74
C -0.25 -1.85 -1.87
H -2.12 -2.10 -2.88
H 0.28 4.51 0.83
N 1.55 -3.26 -2.50
H -2.26 1.74 2.12
C -0.59 -3.46 -3.58
C -0.55 1.19 0.10
C -0.12 0.35 -1.08
H 1.02 3.10 1.54
C 1.07 -2.28 -1.75
O 0.63 0.67 -1.96
C 0.73 -3.81 -3.37
H -1.19 -3.97 -4.32
C 0.08 3.48 1.13
H 1.96 -0.81 4.23